Bond dissociation enthalpies, computed (isolated molecules, 298.15 K, machine-learned potential, ±0.5 kcal/mol)

C#CCC=C(C)CC#N:

bond	radicals formed	bond dissociation enthalpy (kcal/mol)
C-H	[C]#CCC=C(C)CC#N + hydrogen atom ([H])	133.4
C-H	C#CC[C]=C(C)CC#N + hydrogen atom ([H])	109.9
C-C	[C]#C + [CH2]C=C(C)CC#N	108.9
C-C	C#CCC=C([CH2])C + [C]#N	106.3
C-C	C#CCC=[C]CC#N + methyl radical ([CH3])	100.9
C-C	C#CCC=[C]C + [CH2]C#N	91.0
C-C	C#C[CH2] + [CH]=C(C)CC#N	89.2
C-H	C#CCC=C([CH2])CC#N + hydrogen atom ([H])	88.7
C-H	C#CCC=C(C)[CH]C#N + hydrogen atom ([H])	81.7
C-H	C#C[CH]C=C(C)CC#N + hydrogen atom ([H])	77.7

C#CC1CCNCC1:

bond	radicals formed	bond dissociation enthalpy (kcal/mol)
C-H	[C]#CC1CCNCC1 + hydrogen atom ([H])	132.8
C-C	[C]#C + [CH]1CCNCC1	124.1
C-H	C#CC1[CH]CNCC1 + hydrogen atom ([H])	100.8
N-H	C#CC1CC[N]CC1 + hydrogen atom ([H])	95.1
C-H	C#CC1C[CH]NCC1 + hydrogen atom ([H])	91.5
C-H	C#C[C]1CCNCC1 + hydrogen atom ([H])	86.9